## Vibrations, calculated (gas phase, harmonic)

### CSC(=O)/C=C/C(O)O, C5H8O3S

Frequencies (harmonic, cm-1): 38, 75, 99, 105, 124, 180, 214, 275, 312, 337, 386, 478, 506, 553, 609, 684, 744, 833, 884, 934, 981, 984, 1010, 1063, 1077, 1150, 1220, 1282, 1308, 1328, 1356, 1422, 1467, 1468, 1478, 1700, 1729, 3052, 3066, 3166, 3168, 3187, 3202, 3805, 3842
Zero-point energy: 340.2 kJ/mol
Entropy at 298.15 K (vibrations below 60 cm^-1 counted as 60): 430.6 J/(mol K)
Rotational constants (GHz): 3.877, 0.546, 0.494

### CCc1c[nH]c(C(=O)O)n1, C6H8N2O2

Frequencies (harmonic, cm-1): 50, 91, 133, 148, 206, 224, 338, 400, 422, 536, 602, 655, 661, 672, 712, 755, 782, 796, 801, 969, 1005, 1031, 1077, 1100, 1104, 1190, 1252, 1280, 1328, 1357, 1372, 1414, 1427, 1490, 1505, 1512, 1517, 1550, 1603, 1832, 3044, 3048, 3090, 3122, 3132, 3279, 3657, 3678
Zero-point energy: 376.5 kJ/mol
Entropy at 298.15 K (vibrations below 60 cm^-1 counted as 60): 398.3 J/(mol K)
Rotational constants (GHz): 3.006, 0.810, 0.667

### O=C(O)C/N=C\c1ccco1, C7H7NO3

Frequencies (harmonic, cm-1): 35, 67, 104, 149, 203, 230, 276, 480, 486, 572, 580, 609, 667, 668, 772, 783, 787, 840, 898, 900, 910, 932, 962, 1021, 1038, 1053, 1120, 1178, 1230, 1237, 1255, 1278, 1340, 1400, 1435, 1443, 1451, 1516, 1609, 1695, 1848, 3027, 3078, 3142, 3268, 3290, 3296, 3573
Zero-point energy: 357.3 kJ/mol
Entropy at 298.15 K (vibrations below 60 cm^-1 counted as 60): 407.3 J/(mol K)
Rotational constants (GHz): 3.472, 0.498, 0.437

### CC(C)COCOCc1ccc(N)cc1, C12H19NO2

Frequencies (harmonic, cm-1): 18, 23, 32, 49, 78, 117, 160, 196, 215, 228, 253, 280, 282, 320, 360, 374, 394, 404, 417, 427, 496, 550, 586, 623, 651, 656, 734, 787, 821, 831, 847, 860, 923, 929, 944, 959, 962, 974, 989, 998, 1009, 1034, 1091, 1101, 1124, 1143, 1155, 1184, 1197, 1202, 1220, 1246, 1275, 1284, 1306, 1329, 1350, 1358, 1367, 1376, 1398, 1405, 1408, 1427, 1444, 1473, 1493, 1501, 1505, 1506, 1516, 1521, 1529, 1560, 1635, 1657, 1674, 2989, 3025, 3032, 3033, 3036, 3042, 3050, 3095, 3106, 3109, 3109, 3114, 3121, 3167, 3168, 3183, 3185, 3568, 3670
Zero-point energy: 780.8 kJ/mol
Entropy at 298.15 K (vibrations below 60 cm^-1 counted as 60): 527.6 J/(mol K)
Rotational constants (GHz): 1.222, 0.265, 0.242

### C1=C(c2cccs2)[C@@H]([C@@H]2CO2)CC1, C11H12OS

Frequencies (harmonic, cm-1): 27, 70, 80, 116, 138, 181, 261, 275, 294, 320, 419, 471, 503, 570, 624, 651, 678, 707, 759, 812, 818, 838, 843, 861, 873, 882, 914, 925, 953, 976, 999, 1018, 1062, 1074, 1100, 1103, 1120, 1159, 1177, 1196, 1218, 1241, 1271, 1281, 1289, 1292, 1322, 1340, 1366, 1386, 1454, 1477, 1491, 1507, 1534, 1560, 1670, 3023, 3055, 3067, 3085, 3110, 3115, 3118, 3186, 3204, 3215, 3228, 3255
Zero-point energy: 533.6 kJ/mol
Entropy at 298.15 K (vibrations below 60 cm^-1 counted as 60): 448.6 J/(mol K)
Rotational constants (GHz): 1.165, 0.519, 0.391

### C1=C(c2cccs2)[C@@H]([C@H]2CO2)CC1, C11H12OS

Frequencies (harmonic, cm-1): 39, 64, 90, 110, 136, 180, 249, 274, 290, 320, 422, 452, 501, 575, 630, 655, 678, 709, 759, 811, 821, 837, 854, 864, 870, 881, 922, 927, 938, 982, 997, 1036, 1064, 1076, 1100, 1103, 1120, 1157, 1173, 1198, 1222, 1253, 1268, 1287, 1289, 1292, 1322, 1335, 1367, 1388, 1450, 1477, 1490, 1508, 1532, 1561, 1670, 3022, 3050, 3062, 3077, 3108, 3110, 3120, 3186, 3204, 3217, 3231, 3252
Zero-point energy: 533.6 kJ/mol
Entropy at 298.15 K (vibrations below 60 cm^-1 counted as 60): 449.2 J/(mol K)
Rotational constants (GHz): 1.142, 0.544, 0.388